**Conformers of CC(=O)OC1CCN(CN)CC1 (calculated, isolated molecules, atoms numbered as in the SMILES, hydrogens last, ±0.1 kcal/mol)**

conformer  shape                                                                                                             energy above the lowest (kcal/mol)
1          C1-C2-O4-C5 -178°; C2-O4-C5-C6 82°; C7-N8-C9-N10 -72°; N8-C9-N10-H23 -46°; O4 on C5 equatorial; C9 on N8 axial    0.00
2          C1-C2-O4-C5 -179°; C2-O4-C5-C6 158°; C7-N8-C9-N10 -160°; N8-C9-N10-H23 -72°; O4 on C5 equatorial; C9 on N8 axial  0.02
3          C1-C2-O4-C5 -179°; C2-O4-C5-C6 158°; C7-N8-C9-N10 62°; N8-C9-N10-H23 81°; O4 on C5 equatorial; C9 on N8 axial     1.83
4          C1-C2-O4-C5 -179°; C2-O4-C5-C6 77°; C7-N8-C9-N10 -171°; N8-C9-N10-H23 -69°                                        3.89